Vibrations of COC(=O)c1cncc(OC)c1, C8H9NO3 (computed, gas phase, harmonic):

Frequencies (harmonic, cm-1): 45, 97, 107, 126, 158, 198, 220, 233, 278, 339, 354, 450, 452, 481, 543, 591, 670, 712, 785, 802, 915, 916, 930, 970, 1032, 1036, 1082, 1139, 1183, 1184, 1186, 1214, 1225, 1261, 1298, 1340, 1354, 1456, 1475, 1485, 1497, 1504, 1507, 1508, 1518, 1624, 1643, 1777, 3027, 3067, 3097, 3150, 3166, 3180, 3183, 3215, 3226
Zero-point energy: 103.2 kcal/mol
Entropy at 298.15 K (vibrations below 60 cm^-1 counted as 60): 437.4 J/(mol K)
Rotational constants (GHz): 1.911, 0.557, 0.434